**Reaction enthalpies from bond strengths, computed (gas phase, 298.15 K, bond dissociation enthalpies in kJ/mol, ±2 kJ/mol)**

CCC1CC(Br)CCC1C(C)(C)C + hydrogen, [H][H] -> CCC1CCCC(Br)C1 + isobutane, CC(C)C
Broken: C-C in CCC1CC(Br)CCC1C(C)(C)C 330, H-H in hydrogen, [H][H] 435
Formed: C-H in CCC1CCCC(Br)C1 416, C-H in isobutane, CC(C)C 405
ΔH = 765 - 821 = -56 kJ/mol

CCC1CC(C(=O)O)CCC1Cl + ammonia, N -> CCC1CC(C(N)=O)CCC1Cl + water, O
Broken: C-O in CCC1CC(C(=O)O)CCC1Cl 457, N-H in ammonia, N 449
Formed: C-N in CCC1CC(C(N)=O)CCC1Cl 410, O-H in water, O 496
ΔH = 906 - 906 = 0 kJ/mol